Calculated bond dissociation enthalpy by substituent (gas phase, 298.15 K, ±3 kJ/mol)

substituent	molecule	product	bond dissociation enthalpy (kJ/mol)
mercapto	COP(=O)(OC)OCCCCS	[CH2]CCOP(=O)(OC)OC + [CH2]S	355
cyano	COP(=O)(OC)OCCCCC#N	[CH2]CCOP(=O)(OC)OC + [CH2]C#N	356
acetyl	COP(=O)(OC)OCCCCC(C)=O	[CH2]CCOP(=O)(OC)OC + [CH2]C(C)=O	358
H	CCCCOP(=O)(OC)OC	[CH3] + [CH2]CCOP(=O)(OC)OC	376
chloro	COP(=O)(OC)OCCCCCl	[CH2]CCOP(=O)(OC)OC + [CH2]Cl	378
acetoxy	COP(=O)(OC)OCCCCOC(C)=O	[CH2]CCOP(=O)(OC)OC + [CH2]OC(C)=O	388
trifluoromethyl	COP(=O)(OC)OCCCCC(F)(F)F	[CH2]CCOP(=O)(OC)OC + [CH2]C(F)(F)F	390